Calculated dissociation curves (gas phase, molecules kept rigid in the shapes that they have in contact, zero with the same shapes far apart, ±0.1 kcal/mol)

**ClC(Cl)[C@@H]1CO1 and 2-pyridone (O=c1cccc[nH]1), O···H**

distance (Å)  energy (kcal/mol)
1.50          -6.7
1.70          -12.2
1.90          -13.4
2.10          -12.7
2.30          -11.2
2.60          -8.9
2.90          -6.8
3.40          -4.3
3.90          -2.8
4.90          -1.3
5.90          -0.7
7.90          -0.3

**CSC(=O)CBr and hydrogen chloride (Cl), O···Cl**

distance (Å)  energy (kcal/mol)
2.76          -2.3
2.96          -5.7
3.16          -6.4
3.36          -6.0
3.56          -5.2
3.86          -3.9
4.16          -2.9
4.66          -1.7
5.16          -1.0
6.16          -0.4
7.16          -0.2
9.16          -0.1

**N=C=NCCF and ethylene oxide (C1CO1), H···O**

distance (Å)  energy (kcal/mol)
1.51          -2.4
1.71          -6.3
1.91          -7.2
2.11          -6.7
2.31          -5.8
2.61          -4.4
2.91          -3.2
3.41          -1.9
3.91          -1.1
4.91          -0.5
5.91          -0.2
7.91          -0.1

**acetonitrile (CC#N) and chlorobenzene (Clc1ccccc1), C···C**

distance (Å)  energy (kcal/mol)
2.92          -1.9
3.12          -3.7
3.32          -4.1
3.52          -3.9
3.72          -3.4
4.02          -2.7
4.32          -2.1
4.82          -1.3
5.32          -0.9
6.32          -0.4
7.32          -0.3
9.32          -0.1

**ethylene (C=C) and indole (c1ccc2[nH]ccc2c1), C···C**

distance (Å)  energy (kcal/mol)
3.17          -1.5
3.37          -3.2
3.57          -3.6
3.77          -3.4
3.97          -2.9
4.27          -2.2
4.57          -1.7
5.07          -1.0
5.57          -0.6
6.57          -0.2
7.57          -0.1
9.57          0.0

**COCC(O)O and hydrogen sulfide (S), C···S**

distance (Å)  energy (kcal/mol)
3.24          -1.8
3.44          -3.8
3.64          -4.2
3.84          -4.0
4.04          -3.5
4.34          -2.7
4.64          -2.1
5.14          -1.3
5.64          -0.9
6.64          -0.4
7.64          -0.2
9.64          -0.1